Proton affinities, calculated (isolated molecules, 298.15 K, machine-learned potential, ±0.5 kcal/mol)

C#Cc1cnc(OC(C)=O)nc1:

ion formed: atom | proton affinity (kcal/mol)
C#Cc1cnc(OC(C)=O)[nH+]c1: N | 216.4

C#Cc1cnc(OC)nc1:

C#Cc1cnc(OC)[nH+]c1: N | 217.5
C#Cc1cnc([OH+]C)nc1: O | 184.2

C#Cc1cnc(S(C)(=O)=O)nc1:

C#Cc1cnc(S(C)(=O)=O)[nH+]c1: N | 209.1
C#Cc1cnc(S(C)(=O)=[OH+])nc1: O | 199.8

C#Cc1cnc([N+](=O)[O-])nc1:

C#Cc1cnc([N+](=O)[O-])[nH+]c1: N | 200.2